## Geometry, computed (gas phase, Å, at the energy minimum)

### C#C[C@@H](CC(=O)c1ccn[nH]1)[C@H]1C[C@@H](C#N)[C@@H]1C(F)(F)F, C14H12F3N3O

33
C14H12F3N3O
H -0.197 -0.478 -1.277
C 1.103 1.255 -0.993
C 2.013 -0.587 1.300
F 0.636 -1.539 -3.445
O -1.948 -1.483 0.171
C -3.045 1.142 2.482
F 2.768 -1.834 -3.521
F 1.583 -2.887 -2.054
N 4.181 2.031 -2.669
C 3.164 1.503 -2.511
C 1.729 -1.719 -2.690
H 4.008 -0.199 2.304
C 3.074 -0.372 1.830
H 1.783 1.609 -0.219
H 0.547 -1.879 0.556
C 1.925 -0.600 -1.712
H -4.963 2.047 3.206
N -4.177 -0.225 1.202
H -0.322 0.909 1.447
C 0.729 -0.805 0.629
H -4.427 -0.945 0.546
H -0.307 -0.482 2.502
H 2.837 -0.786 -1.146
C -1.772 -0.594 0.984
N -5.112 0.503 1.810
C -2.918 0.112 1.564
C 0.745 -0.235 -0.788
C -0.397 -0.181 1.456
H -2.257 1.665 2.991
H 0.292 1.963 -1.133
C -4.430 1.340 2.595
C 1.891 0.845 -2.264
H 1.266 0.904 -3.153

Rotational constants (GHz): 0.529, 0.154, 0.143

### COCNc1cccc(Cc2ccccc2)c1, C15H17NO

34
C15H17NO
C -0.253 2.745 1.819
H 1.461 1.472 -2.837
H 2.107 3.114 1.078
C -1.638 -1.284 1.264
C -1.569 2.422 2.107
H 0.979 -4.191 -1.292
C -1.152 -1.858 -0.043
H -2.240 3.193 2.459
H 0.193 -3.212 -3.425
C 0.259 -3.385 -1.286
H 1.366 0.158 -1.643
H 0.533 1.697 -1.340
H -1.289 -1.916 2.084
H 2.660 0.346 0.288
C 0.632 1.765 1.353
C 1.425 1.243 -1.775
O 2.613 1.763 -1.205
H -1.458 -1.364 -3.391
C 2.792 1.421 0.151
C -1.110 -1.797 -2.463
C -1.164 0.136 1.479
H 0.097 3.763 1.943
H 0.820 -0.321 0.850
H -3.070 0.878 2.134
H -2.297 -0.494 -1.240
N 1.955 2.119 1.084
H 3.825 1.679 0.368
H 0.119 -3.328 0.857
C -1.588 -1.313 -1.253
H -2.729 -1.300 1.295
C -0.182 -2.836 -2.484
C -0.227 -2.897 -0.075
C 0.164 0.459 1.209
C -2.036 1.122 1.930

Rotational constants (GHz): 0.619, 0.376, 0.273

### O=[N+]([O-])c1nc(S)nc(B(O)O)n1, C3H3BN4O4S

16
C3H3BN4O4S
H 3.827 0.734 -0.027
C -0.606 0.129 0.635
O -1.851 0.672 2.789
N 0.359 -0.942 -2.642
B -1.928 0.208 1.528
C 1.620 0.454 0.384
H -0.950 0.919 3.014
O -0.497 -0.469 -3.367
N 0.544 0.546 1.171
H -3.009 -0.487 0.101
N 1.619 -0.038 -0.862
O 1.165 -1.810 -2.919
C 0.422 -0.399 -1.262
O -3.105 -0.188 1.010
N -0.723 -0.350 -0.619
S 3.112 1.020 1.067

Rotational constants (GHz): 0.748, 0.604, 0.344

### O=CC=C=CBr, C4H3BrO

9
C4H3BrO
C -0.847 0.117 -0.385
H 2.441 0.011 -0.935
C 1.661 -0.604 -0.515
H -0.561 1.034 1.580
C -1.324 0.845 0.809
C 0.409 -0.258 -0.475
H -1.564 -0.089 -1.169
Br 2.251 -2.270 0.152
O -2.468 1.212 0.940

Rotational constants (GHz): 11.101, 0.706, 0.683

### CN(C)[C@@H]1CC[C@@H](F)C[C@H]1c1ccccc1, C14H20FN

36
C14H20FN
H 0.815 -2.650 0.171
H 1.357 0.273 0.825
H 2.373 -1.996 0.645
H 3.331 -0.929 -1.100
C 0.857 -1.150 -2.161
C 2.747 -0.010 -1.260
C -0.627 2.214 0.254
H 1.123 -0.770 -3.147
H 1.414 -1.242 2.822
C -1.032 -0.465 1.830
H 3.066 0.732 -0.528
F -0.925 -1.881 3.725
H -3.384 2.216 -2.441
C -2.131 1.019 -1.176
C -1.098 3.417 -0.253
H 1.300 -2.151 -2.057
C -2.610 2.222 -1.686
H 0.149 2.225 1.009
H 2.987 0.367 -2.254
H -2.538 0.083 -1.540
N 1.315 -0.206 -1.162
C -2.093 3.426 -1.227
C 0.879 -0.491 0.201
C 1.297 -1.859 0.754
H 1.190 -2.976 2.614
H -1.134 -1.117 -0.200
C -0.585 -1.803 2.374
H -0.227 -1.246 -2.127
H -0.690 4.350 0.111
H -2.111 -0.361 1.941
H -2.459 4.362 -1.623
H -1.123 -2.612 1.873
C 0.905 -2.000 2.222
C -1.134 0.997 -0.205
C -0.639 -0.312 0.355
H -0.564 0.325 2.422

Rotational constants (GHz): 0.690, 0.392, 0.294